# Effects of one substituent, computed (gas phase, 298.15 K, ±2 kJ/mol)

## Bond dissociation enthalpy

substituent	molecule	product	bond dissociation enthalpy (kJ/mol)
aminomethyl	NCc1ccc2c(C(=O)O)c[nH]c2c1	NCc1ccc2c(C(=O)O)[c][nH]c2c1 + [H]	503.1
cyclopropyl	O=C(O)c1c[nH]c2cc(C3CC3)ccc12	O=C(O)c1[c][nH]c2cc(C3CC3)ccc12 + [H]	503.5
methyl	Cc1ccc2c(C(=O)O)c[nH]c2c1	Cc1ccc2c(C(=O)O)[c][nH]c2c1 + [H]	503.5
acetyl	CC(=O)c1ccc2c(C(=O)O)c[nH]c2c1	CC(=O)c1ccc2c(C(=O)O)[c][nH]c2c1 + [H]	503.6
methoxycarbonyl	COC(=O)c1ccc2c(C(=O)O)c[nH]c2c1	COC(=O)c1ccc2c(C(=O)O)[c][nH]c2c1 + [H]	503.7
methylthio	CSc1ccc2c(C(=O)O)c[nH]c2c1	CSc1ccc2c(C(=O)O)[c][nH]c2c1 + [H]	503.8
formyl	O=Cc1ccc2c(C(=O)O)c[nH]c2c1	O=Cc1ccc2c(C(=O)O)[c][nH]c2c1 + [H]	503.9
acetoxy	CC(=O)Oc1ccc2c(C(=O)O)c[nH]c2c1	CC(=O)Oc1ccc2c(C(=O)O)[c][nH]c2c1 + [H]	504.0
hydroxy	O=C(O)c1c[nH]c2cc(O)ccc12	O=C(O)c1[c][nH]c2cc(O)ccc12 + [H]	504.1
mercapto	O=C(O)c1c[nH]c2cc(S)ccc12	O=C(O)c1[c][nH]c2cc(S)ccc12 + [H]	504.1
chloro	O=C(O)c1c[nH]c2cc(Cl)ccc12	O=C(O)c1[c][nH]c2cc(Cl)ccc12 + [H]	504.4
fluoro	O=C(O)c1c[nH]c2cc(F)ccc12	O=C(O)c1[c][nH]c2cc(F)ccc12 + [H]	504.6

substituent	molecule	product	bond dissociation enthalpy (kJ/mol)
acetoxy	CC(=O)OCc1cccc(ON=O)c1	CC(=O)O[CH]c1cccc(ON=O)c1 + [H]	360.0
carbamoyl	NC(=O)Cc1cccc(ON=O)c1	NC(=O)[CH]c1cccc(ON=O)c1 + [H]	361.0
fluoro	O=NOc1cccc(CF)c1	O=NOc1cccc([CH]F)c1 + [H]	365.1
methyl	CCc1cccc(ON=O)c1	C[CH]c1cccc(ON=O)c1 + [H]	365.9
ethyl	CCCc1cccc(ON=O)c1	CC[CH]c1cccc(ON=O)c1 + [H]	369.6
H	Cc1cccc(ON=O)c1	[CH2]c1cccc(ON=O)c1 + [H]	375.7
isopropyl	CC(C)Cc1cccc(ON=O)c1	CC(C)[CH]c1cccc(ON=O)c1 + [H]	383.5
trifluoromethyl	O=NOc1cccc(CC(F)(F)F)c1	O=NOc1cccc([CH]C(F)(F)F)c1 + [H]	384.7

## Deprotonation enthalpy

substituent	molecule	product	deprotonation enthalpy (kJ/mol)
4-cyanophenyl	CCCC(C(=O)O)c1ccc(C#N)cc1	CCCC(C(=O)[O-])c1ccc(C#N)cc1	1388.8
hydroxy	CCCC(O)C(=O)O	CCCC(O)C(=O)[O-]	1395.2
trimethylsilyl	CCCC(C(=O)O)[Si](C)(C)C	CCCC(C(=O)[O-])[Si](C)(C)C	1434.9
isopropyl	CCCC(C(=O)O)C(C)C	CCCC(C(=O)[O-])C(C)C	1435.4
methyl	CCCC(C)C(=O)O	CCCC(C)C(=O)[O-]	1441.9
H	CCCCC(=O)O	CCCCC(=O)[O-]	1446.4